Computed positions (Å) and forces (eV/Å, ±0.009), one bond to hydrogen stretched or pressed. Atoms in the order of the SMILES, hydrogens last

molecule,bond,relaxed length (Å),length (Å),"force on H, away from its neighbour (eV/Å)",energy above the relaxed shape (eV)
NC(=O)[C@H]1CC[C@H](CF)C1=O,C8–H20,1.10,0.96,6.39,0.37

# NC(=O)[C@H]1CC[C@H](CF)C1=O

Positions:
N1 -0.72 -0.20 -3.04
C2 -1.43 -0.38 -1.90
O3 -2.50 -0.96 -1.85
C4 -0.81 0.26 -0.66
C5 -1.45 -0.17 0.66
C6 -0.37 0.11 1.70
C7 0.93 -0.28 1.01
C8 2.19 0.39 1.50
F9 2.03 1.77 1.44
C10 0.68 0.00 -0.46
O11 1.53 0.02 -1.32
H12 0.25 0.04 -2.97
H13 -1.05 -0.69 -3.85
H14 -0.90 1.34 -0.78
H15 -1.67 -1.24 0.61
H16 -2.38 0.34 0.86
H17 -0.53 -0.43 2.63
H18 -0.34 1.18 1.93
H19 1.08 -1.37 1.08
H20 2.94 0.16 0.94
H21 2.41 0.13 2.53

Forces:
N1 -0.02 0.01 0.04
C2 0.00 -0.02 -0.02
O3 0.01 0.02 -0.01
C4 0.00 0.00 0.01
C5 -0.02 0.03 0.00
C6 0.00 -0.01 -0.01
C7 -0.08 -0.01 0.06
C8 -4.77 1.35 3.62
F9 -0.03 0.13 0.01
C10 -0.02 0.01 0.01
O11 0.02 0.00 0.00
H12 0.01 0.01 0.00
H13 -0.01 -0.01 -0.02
H14 0.00 0.00 0.00
H15 -0.01 -0.01 0.00
H16 0.01 -0.01 0.00
H17 0.00 0.00 0.00
H18 0.00 0.00 0.00
H19 0.00 0.00 0.00
H20 4.97 -1.48 -3.74
H21 -0.08 0.01 0.05